**Reaction enthalpies from bond strengths, calculated (gas phase, 298.15 K, bond dissociation enthalpies in kcal/mol, machine-learned potential, ±0.5 kcal/mol)**

NCCC(=O)OCS + N → NCCC(=O)OCN + S: ΔH -0.4 kcal/mol
  broken: C-S in NCCC(=O)OCS 74.6, N-H in N 107.2
  formed: C-N in NCCC(=O)OCN 91.3, S-H in S 90.9